**Computed reaction thermochemistry (gas phase, 298.15 K, from a machine-learned potential, ±3 kJ/mol)**

reaction: heat of reaction (kJ/mol) | Gibbs energy of reaction (kJ/mol)
CC=CC(=O)CN(C)C + Cl (hydrogen chloride) → CCC(Cl)C(=O)CN(C)C: -47 | 0